# Geometry (computed, gas phase, Å, at the energy minimum)

## C#Cn1c(F)nnc1[C@H](C)[C@@H]1OCC[C@@H]1CCC, C13H18FN3O

36
C13H18FN3O
F -5.4858 0.1348 1.0719
H -3.2782 1.2376 -2.7639
O -0.7107 1.2922 0.8224
C -3.2743 0.7863 -1.8038
C -2.2598 -0.9570 1.1754
C -3.2678 0.2907 -0.7095
H 4.0189 -0.1395 -3.2746
H 0.1693 2.7873 -0.2672
H 2.6036 -1.1812 -3.1445
N -2.6971 -1.3972 2.3173
C 1.4909 -0.0118 -0.8895
H -0.8520 -3.2481 0.6854
H 2.4007 2.1855 0.3911
H -0.9259 -1.0112 -0.4411
C -0.0387 0.0834 1.1652
H 1.1165 -1.0121 -1.1216
C 2.9938 -0.1902 -2.9111
C 0.2460 2.3508 0.7297
C -0.8716 -1.0843 0.6468
H 0.8479 0.6890 -1.4314
H 2.0733 -0.4080 1.1438
H 2.4040 0.5371 -3.4697
H 0.7535 -2.5093 0.6821
C 1.6146 1.7147 0.9770
N -3.2789 -0.2902 0.5090
H 0.0136 -0.0080 2.2587
C 2.9174 0.0847 -1.4162
H -0.2367 -2.4957 2.1507
C -4.3308 -0.3884 1.3804
C -0.2615 -2.4174 1.0656
H 3.3313 1.0730 -1.2087
H 1.8847 1.7955 2.0294
H 0.0062 3.1202 1.4633
N -4.0395 -1.0270 2.4533
H 3.5439 -0.6304 -0.8768
C 1.3787 0.2443 0.6113

Rotational constants (GHz): 0.757, 0.237, 0.228

## COc1ccc([C@H](Br)CC=O)cc1, C10H11BrO2

24
C10H11BrO2
C -0.5469 -1.1343 0.6875
O -1.4296 2.9625 0.4904
H 1.3470 1.6342 0.2974
Br -0.1108 -0.0571 3.8254
C -0.1500 -1.8383 -0.4319
C -0.0098 0.1267 0.9697
C -0.4643 0.9230 2.1528
H 2.0751 0.4022 -1.6921
H 1.7591 -0.6142 -3.7174
C 0.9335 0.6543 0.1013
H 2.2293 -2.2991 -4.0291
C 0.7992 -1.2932 -1.3021
O 1.1232 -2.0619 -2.3733
H -3.3354 2.4730 0.8864
H -1.2642 -1.5780 1.3662
C -2.2596 2.3122 1.0764
C 2.0967 -1.5457 -3.2606
H -2.5531 0.3883 1.9411
H 3.0452 -1.3762 -2.7484
C 1.3441 -0.0424 -1.0354
H -2.2660 1.6802 3.0833
C -1.9406 1.2741 2.1214
H -0.5529 -2.8162 -0.6524
H 0.1308 1.8259 2.2434

Rotational constants (GHz): 0.923, 0.316, 0.261

## C=CCOC(=N)CCN, C6H12N2O

21
C6H12N2O
H 0.7327 -1.6176 2.1812
H 3.4112 0.6085 1.3974
C -1.9351 0.8076 -2.1293
H -2.1730 0.7883 -3.1865
C -2.4749 1.7358 -1.3438
H -1.4097 -1.2543 -1.8809
H 2.6167 -0.2458 0.2678
C -0.9945 -0.2630 -1.6908
H 1.1978 -2.5402 0.1093
H -0.0542 -0.2095 -2.2431
C 1.4200 0.3792 1.8040
H 1.5639 0.6061 2.8594
H -3.1502 2.4744 -1.7493
H -2.2543 1.7737 -0.2878
O -0.7330 -0.1190 -0.2981
C 0.3691 -0.7211 1.6820
H -0.5577 -0.3972 2.1537
N 0.5925 -1.9663 -0.4682
H 1.0413 1.2847 1.3187
N 2.6935 -0.0908 1.2655
C 0.0982 -1.0336 0.2387

Rotational constants (GHz): 2.904, 0.861, 0.763

## C=C[C@H](CN)S/C=C/S(C)(=O)=O, C7H13NO2S2

25
C7H13NO2S2
C -0.3723 4.4473 0.7265
H 0.3979 4.9678 0.1644
C 1.0707 2.1224 0.3315
C 0.0101 -1.5722 -0.9139
H -0.6988 -4.1218 -1.0882
H -1.1783 -2.4529 2.2324
H -2.0920 -1.6567 0.8366
N -0.5783 -3.6663 -1.9838
S 0.3615 3.0958 1.5962
H -0.2797 0.5669 0.6839
S 1.2300 -0.2160 -1.0420
H -1.1548 4.0699 0.0753
O -0.6972 2.3439 2.2074
H 1.4391 -3.0269 -1.5774
H -0.9609 -1.1929 -1.2317
C 0.4603 -2.6486 -1.8972
H 0.5858 -2.2023 -2.8840
H 1.9367 2.5417 -0.1617
H -0.7877 5.1018 1.4896
C 0.5713 0.9036 0.1015
C -1.1687 -2.0674 1.2236
O 1.4260 3.6296 2.3940
H -0.3203 -4.3799 -2.6512
H 0.8614 -2.4958 0.8856
C -0.0616 -2.0911 0.4825

Rotational constants (GHz): 1.673, 0.292, 0.269

## C=C[C@H](CN)S/C=C\S(C)(=O)=O, C7H13NO2S2

25
C7H13NO2S2
H -2.6673 -0.1453 3.2483
H 1.3356 1.3239 -3.9879
C -2.3528 -0.6244 1.2900
H 0.2760 1.7449 2.8699
H 0.0555 -1.3054 2.6019
S 1.9440 -0.6805 -2.9072
C -0.1109 -0.2617 2.3552
H 3.0646 0.7604 -1.3324
N -3.1568 -0.0744 2.3658
H -2.2465 -1.6992 1.4482
H -1.0519 1.0677 0.9797
H -3.3390 0.9080 2.2090
O 3.2135 -0.7018 -3.5702
C 0.8578 0.3611 -3.8325
S -0.2086 -0.7647 -0.3384
C 1.2752 0.1334 -0.3900
C -0.9530 -0.0059 1.1532
C 0.4277 0.6993 3.1063
C 2.1545 0.1828 -1.4000
H 0.6944 -0.1442 -4.7820
H -0.0767 0.4582 -3.2852
H -2.8924 -0.4936 0.3518
H 1.4930 0.6946 0.5119
O 1.2368 -1.8999 -2.6394
H 1.0274 0.4668 3.9741

Rotational constants (GHz): 1.705, 0.318, 0.290

## CP(C)[C@H](O)/C=C/C1CC1, C8H15OP

25
C8H15OP
H 2.8020 -0.1138 -3.0106
C 2.1542 -1.1206 -1.1417
H 2.6337 -1.4497 -0.2300
H -0.2011 2.2207 -1.1243
H -0.8658 -1.2483 2.4203
C 0.9993 -0.2275 -0.9641
H -4.1030 1.1882 1.8860
H 2.5767 -3.0762 -2.1154
O -0.9943 1.7961 -0.7858
H -2.6642 2.1985 2.1361
H -3.4621 2.1499 0.5500
C 3.0547 -0.9192 -2.3369
H 1.0361 -0.1358 1.1289
H -0.4181 1.8112 1.2061
C 2.1408 -2.1043 -2.2863
P -2.1564 0.1405 0.8845
H 1.2695 -2.0993 -2.9241
C -0.6330 1.0987 0.3974
C -3.1895 1.5604 1.4230
H -1.1158 0.3717 3.1117
H -2.4340 -0.8112 3.0901
C -1.5773 -0.4320 2.5341
C 0.5450 0.1937 0.2192
H 0.4908 0.0933 -1.8689
H 4.1118 -1.0851 -2.1993

Rotational constants (GHz): 2.533, 0.478, 0.437